## Enthalpies of isomers (computed, gas phase, 298.15 K)

### C12H19NO (±0.2 kcal/mol)

isomer: relative enthalpy (kcal/mol)
- CC[C@@H](CO)C[C@@H](N)c1ccccc1: 0.0
- CC[C@@H](CO)C[C@H](N)c1ccccc1: 0.6

### C7H10N8O2 (±0.7 kcal/mol)

- NC(=O)n1cnc([C@@H](O)NCc2ncn[nH]2)n1: 0.0
- CCOc1[nH]ncc1NC(=O)Nc1nnn[nH]1: 37.8

### C3H6N2 (±0.15 kcal/mol)

- N=C/C=C\N: 0.0
- N=C/C=C/N: 4.6

### C8H9FOS (±0.5 kcal/mol)

- C[S@@](=O)c1ccc(CF)cc1: 13.4
- CSc1ccc(F)c(CO)c1: 0.0
- Fc1ccc(COCS)cc1: 5.8
- O=CC[C@@H](F)Cc1cccs1: 2.0
- FCSCOc1ccccc1: 8.5
- COc1cc(F)cc(SC)c1: 4.9

### C12H21BN4O3 (±0.9 kcal/mol)

- CCO/C(=C\[C@@H]1CN[C@@H](B(O)O)[C@H](C)C1)c1nc[nH]n1: 5.5
- OB(O)c1nnnn1CCC[C@@H]1CCC[C@@H]2CCO[C@@H]12: 0.0

### C4H9NO2S (±0.18 kcal/mol)

- C/C=N\CS(C)(=O)=O: 2.6
- C/C=N/CS(C)(=O)=O: 0.0

### C8H15NO2 (±0.5 kcal/mol)

- CN(C)COC(=O)CC1CC1: 0.1
- COC/N=C(\CC1CC1)OC: 23.2
- CC(C)N1CCO[C@@H](C=O)C1: 0.0

### C9H11NO (±0.5 kcal/mol)

- C/C(=N\O)c1ccc(C)cc1: 27.9
- CC/C(=N\O)c1ccccc1: 31.0
- C/C(Cc1ccccc1)=N\O: 30.0
- O/N=C/CCc1ccccc1: 35.4
- Cc1ccc(C/C=N/O)cc1: 33.2
- NCCC(=O)c1ccccc1: 0.0